# Vibrations, calculated (isolated molecules, harmonic)

## N#Cc1ccc(/C=C\[C@@H]2CCCN[C@H](Cl)O2)cc1, C14H15ClN2O

Frequencies (harmonic, cm-1): 19, 29, 53, 66, 95, 112, 132, 166, 185, 233, 245, 289, 322, 325, 340, 376, 410, 417, 434, 478, 519, 531, 548, 576, 609, 626, 656, 708, 720, 743, 752, 780, 829, 836, 857, 860, 880, 942, 946, 969, 981, 997, 998, 1041, 1058, 1078, 1096, 1125, 1139, 1143, 1196, 1207, 1212, 1220, 1231, 1258, 1269, 1284, 1312, 1315, 1318, 1339, 1364, 1384, 1397, 1408, 1428, 1431, 1449, 1476, 1486, 1495, 1507, 1545, 1600, 1657, 1696, 2279, 3030, 3030, 3038, 3070, 3072, 3081, 3091, 3105, 3148, 3168, 3186, 3196, 3210, 3211, 3595
Zero-point energy: 167.6 kcal/mol
Entropy at 298.15 K (vibrations below 60 cm^-1 counted as 60): 541.0 J/(mol K)
Rotational constants (GHz): 0.611, 0.194, 0.175

## CC/C=C/C(=O)OCBr, C6H9BrO2

Frequencies (harmonic, cm-1): 28, 56, 75, 98, 141, 178, 240, 293, 331, 368, 416, 520, 644, 707, 716, 792, 839, 879, 927, 975, 1007, 1042, 1096, 1102, 1156, 1264, 1269, 1290, 1315, 1328, 1344, 1368, 1417, 1477, 1490, 1508, 1514, 1697, 1799, 3036, 3043, 3085, 3120, 3128, 3131, 3168, 3196, 3220
Zero-point energy: 89.8 kcal/mol
Entropy at 298.15 K (vibrations below 60 cm^-1 counted as 60): 434.4 J/(mol K)
Rotational constants (GHz): 2.716, 0.386, 0.365

## COC[C@@H]1CCC=C[C@@H]1F, C8H13FO

Frequencies (harmonic, cm-1): 62, 91, 108, 136, 208, 232, 269, 288, 330, 383, 483, 487, 551, 625, 732, 752, 817, 893, 945, 967, 971, 996, 1003, 1032, 1078, 1109, 1133, 1136, 1174, 1179, 1191, 1216, 1248, 1265, 1274, 1311, 1345, 1368, 1379, 1398, 1415, 1431, 1440, 1481, 1482, 1500, 1500, 1512, 1527, 1701, 2979, 2996, 3015, 3018, 3033, 3041, 3052, 3071, 3088, 3095, 3140, 3158, 3184
Zero-point energy: 125.8 kcal/mol
Entropy at 298.15 K (vibrations below 60 cm^-1 counted as 60): 412.6 J/(mol K)
Rotational constants (GHz): 2.612, 0.818, 0.708